Vibrations, computed (isolated molecules, harmonic):

O=C([C@@H]1CCCNC1)[C@@H]1CCCCN1, C11H20N2O

Vibrational wavenumbers, cm⁻¹: 37, 67, 111, 122, 139, 195, 244, 262, 292, 315, 339, 392, 420, 432, 452, 476, 500, 534, 570, 614, 776, 778, 790, 806, 834, 852, 860, 885, 887, 911, 928, 946, 956, 965, 1028, 1032, 1067, 1077, 1086, 1096, 1120, 1144, 1146, 1164, 1173, 1178, 1209, 1227, 1251, 1266, 1283, 1298, 1308, 1326, 1350, 1355, 1359, 1368, 1374, 1382, 1384, 1391, 1401, 1408, 1412, 1475, 1480, 1486, 1487, 1488, 1491, 1497, 1504, 1505, 1510, 1748, 2858, 2926, 3013, 3017, 3019, 3022, 3027, 3036, 3040, 3041, 3073, 3081, 3084, 3087, 3089, 3093, 3097, 3107, 3531, 3554
Zero-point energy: 812.3 kJ/mol
Entropy at 298.15 K (vibrations below 60 cm^-1 counted as 60): 464.2 J/(mol K)
Rotational constants (GHz): 1.587, 0.375, 0.351

O=C([C@@H]1CCCNC1)[C@H]1CCCCN1, C11H20N2O

Vibrational wavenumbers, cm⁻¹: 21, 46, 70, 121, 158, 172, 238, 239, 267, 295, 312, 363, 393, 432, 446, 448, 489, 530, 551, 695, 767, 769, 787, 820, 828, 861, 874, 884, 895, 929, 931, 951, 954, 980, 1020, 1053, 1058, 1071, 1076, 1094, 1125, 1136, 1158, 1165, 1178, 1186, 1191, 1238, 1246, 1269, 1292, 1300, 1309, 1327, 1330, 1346, 1357, 1365, 1372, 1380, 1382, 1388, 1397, 1418, 1427, 1477, 1483, 1489, 1490, 1492, 1497, 1499, 1503, 1506, 1516, 1764, 2940, 2951, 3009, 3015, 3020, 3022, 3025, 3036, 3038, 3044, 3072, 3076, 3077, 3082, 3084, 3087, 3092, 3095, 3517, 3536
Zero-point energy: 811.7 kJ/mol
Entropy at 298.15 K (vibrations below 60 cm^-1 counted as 60): 473.2 J/(mol K)
Rotational constants (GHz): 1.677, 0.322, 0.315

C=CO[C@@H](O)/C=C/C(N)=O, C6H9NO3

Vibrational wavenumbers, cm⁻¹: 44, 67, 100, 109, 144, 161, 186, 237, 240, 345, 384, 483, 504, 558, 598, 626, 690, 714, 744, 859, 868, 907, 957, 986, 994, 1010, 1066, 1096, 1129, 1226, 1245, 1283, 1313, 1359, 1391, 1400, 1442, 1448, 1628, 1682, 1718, 1765, 3057, 3181, 3184, 3194, 3211, 3279, 3616, 3758, 3813
Zero-point energy: 394.8 kJ/mol
Entropy at 298.15 K (vibrations below 60 cm^-1 counted as 60): 437.9 J/(mol K)
Rotational constants (GHz): 3.490, 0.570, 0.507

CC(=O)NCC(=O)/N=C/F, C5H7FN2O2

Vibrational wavenumbers, cm⁻¹: 36, 57, 76, 92, 109, 191, 210, 258, 322, 374, 416, 450, 550, 599, 625, 646, 772, 883, 926, 986, 1007, 1053, 1064, 1121, 1148, 1227, 1277, 1306, 1380, 1401, 1409, 1472, 1481, 1492, 1546, 1731, 1757, 1797, 3062, 3083, 3139, 3149, 3151, 3184, 3669
Zero-point energy: 333.0 kJ/mol
Entropy at 298.15 K (vibrations below 60 cm^-1 counted as 60): 433.1 J/(mol K)
Rotational constants (GHz): 2.478, 0.781, 0.684